Calculated deprotonation enthalpies (isolated molecules, 298.15 K, from a machine-learned potential, ±0.5 kcal/mol)

O=Cc1ccc(S)cc1C1CC1:

ion formed: atom; deprotonation enthalpy (kcal/mol)
O=Cc1ccc([S-])cc1C1CC1: S; 328.6

OCc1ccc(-c2ccccc2)cc1F:

[O-]Cc1ccc(-c2ccccc2)cc1F: O; 364.7

Sc1ccc(C2CC2)c(-c2ccccc2)c1:

[S-]c1ccc(C2CC2)c(-c2ccccc2)c1: S; 337.6

C#Cc1ccoc1:

[C-]#Cc1ccoc1: C; 372.7

C#Cc1cocc1Br:

[C-]#Cc1cocc1Br: C; 368.5